Computed heats of reaction (gas phase, 298.15 K, ±0.7 kcal/mol)

reaction: heat of reaction (kcal/mol), Gibbs energy of reaction (kcal/mol)
- C=Cc1cnccc1C#N + O[N+](=O)[O-] → C=Cc1c(C#N)ccnc1[N+](=O)[O-] + O: -23.1, -21.9
- C=Cc1cnccc1C(=O)O + ClCl → C=Cc1cncc(Cl)c1C(=O)O + Cl: -24.9, -24.8